## Computed electron affinities of radicals (gas phase, 298.15 K, from a machine-learned potential, ±0.5 kcal/mol)

| radical | anion | electron affinity (kcal/mol) |
| --- | --- | --- |
| [NH]C1CCC(C2CC2)CC1 | [NH-]C1CCC(C2CC2)CC1 | 20.7 |
| [NH]C(=O)COc1cccc([N+](=O)[O-])c1 | [NH-]C(=O)COc1cccc([N+](=O)[O-])c1 | 82.5 |
| NC(=O)[CH]Oc1cccc([N+](=O)[O-])c1 | NC(=O)[CH-]Oc1cccc([N+](=O)[O-])c1 | 46.1 |
| N#C[C](CB(O)O)c1ccccc1 | N#C[C-](CB(O)O)c1ccccc1 | 47.5 |
| N#CC(CB([O])O)c1ccccc1 | N#CC(CB([O-])O)c1ccccc1 | 87.3 |
| C[C](N)C(=O)OCCl | C[C-](N)C(=O)OCCl | 29.0 |
| CC([NH])C(=O)OCCl | CC([NH-])C(=O)OCCl | 35.5 |
| [O]Oc1ccccn1 | [O-]Oc1ccccn1 | 42.2 |
| FC(F)(F)C1=C[N]c2ccccc21 | FC(F)(F)c1c[n-]c2ccccc12 | 72.1 |
| [C]#Cc1ccc2nc(O)[nH]c2c1 | [C-]#Cc1ccc2nc(O)[nH]c2c1 | 70.1 |
| C#Cc1ccc2nc([O])[nH]c2c1 | C#Cc1ccc2nc([O-])[nH]c2c1 | 67.5 |
| C#Cc1ccc2c(c1)[N]C(O)=N2 | C#Cc1ccc2nc(O)[n-]c2c1 | 74.2 |